Electron affinities of radicals (calculated, isolated molecules, 298.15 K, ±0.5 kcal/mol):

radical: anion; electron affinity (kcal/mol)
- COC=CC([NH])=O: COC=CC([NH-])=O; 64.5
- COC=C[CH]C(=O)O: COC=C[CH-]C(=O)O; 36.6
- COC=CCC([O])=O: COC=CCC(=O)[O-]; 79.4